# Calculated isomers (isolated molecules, 298.15 K)

## C4H8O5S (±0.2 kcal/mol)

isomer: relative enthalpy (kcal/mol)
- O=S(=O)(O)OC/C=C\CO: 0.0
- O=S(=O)(O)OC/C=C/CO: 2.3

## C7H11NOS (±0.2 kcal/mol)

- O=C1N[C@@H](C2CCC2)[C@@H]1S: 0.0
- O=C1N[C@@H](C2CCC2)[C@H]1S: 0.6

## C19H26N4S (±1 kcal/mol)

- c1cnnc(SC[C@@H](Cc2c[nH]cn2)[C@@]23CCCC[C@@H]2CCC3)c1: 21.4
- CC(C)[C@@]12CCCN[C@@H]1CC[C@H]2CSc1ccc2cnnnc2c1: 41.0
- C[C@@H](CCc1cccc(/N=C/[C@@H]2CCCCNC2)c1)c1cnns1: 36.0
- N[C@@]1(Sc2ccc3cccnc3n2)NCCC[C@@H]2CCCCC[C@H]21: 0.0

## C6H7F3O3 (±0.2 kcal/mol)

- O=C(O)C[C@@H]1C[C@H]1OC(F)(F)F: 0.0
- O=C(O)C[C@@H]1C[C@@H]1OC(F)(F)F: 0.0

## C11H8F4O2 (±0.3 kcal/mol)

- O=C1OC[C@@H](c2ccc(C(F)(F)F)cc2)[C@H]1F: 0.5
- O=C1OC[C@@H](c2ccc(C(F)(F)F)cc2)[C@@H]1F: 0.0

## C12H9N9O (±0.3 kcal/mol)

- N#Cn1nnnc1[C@@H](/C=N/c1cc2cnccc2nn1)CO: 0.0
- N#Cn1nnnc1[C@@H](/C=N\c1cc2cnccc2nn1)CO: 3.7